Bond strengths of CC(C#N)C#N (computed, isolated molecules, 298.15 K, machine-learned potential, ±1.8 kJ/mol)

{"bond": "C-C", "radicals_formed": "[CH3] (methyl radical) + N#C[CH]C#N", "bond_dissociation_enthalpy_kj_per_mol": 327}
{"bond": "C-C", "radicals_formed": "C[CH]C#N + [C]#N", "bond_dissociation_enthalpy_kj_per_mol": 436}
{"bond": "C-H", "radicals_formed": "[CH2]C(C#N)C#N + [H] (hydrogen atom)", "bond_dissociation_enthalpy_kj_per_mol": 438}
{"bond": "C-H", "radicals_formed": "C[C](C#N)C#N + [H] (hydrogen atom)", "bond_dissociation_enthalpy_kj_per_mol": 356}